Vibrations (calculated, gas phase, harmonic)

CC(=O)C/C=C\c1ccc(C(F)(F)F)cc1, C12H11F3O

Vibrational wavenumbers, cm⁻¹: 3, 29, 49, 67, 73, 120, 126, 144, 194, 227, 293, 304, 351, 397, 408, 421, 465, 513, 524, 543, 584, 590, 614, 641, 681, 727, 755, 784, 824, 836, 860, 881, 896, 980, 981, 999, 1014, 1036, 1052, 1071, 1092, 1135, 1175, 1180, 1203, 1216, 1217, 1255, 1275, 1303, 1336, 1353, 1363, 1396, 1432, 1449, 1471, 1485, 1490, 1559, 1620, 1666, 1691, 1773, 3042, 3046, 3114, 3130, 3146, 3166, 3167, 3182, 3200, 3204, 3217
Zero-point energy: 128.4 kcal/mol
Entropy at 298.15 K (vibrations below 60 cm^-1 counted as 60): 519.2 J/(mol K)
Rotational constants (GHz): 1.254, 0.219, 0.197

C1CC[C@]23CCCN[C@H]2CCC[C@H]3C1, C13H23N

Vibrational wavenumbers, cm⁻¹: 120, 135, 179, 199, 210, 285, 303, 314, 341, 359, 394, 418, 428, 444, 468, 501, 510, 551, 571, 601, 695, 770, 809, 831, 839, 865, 874, 880, 893, 907, 942, 950, 965, 993, 1005, 1016, 1029, 1043, 1078, 1078, 1098, 1110, 1120, 1133, 1152, 1167, 1180, 1188, 1199, 1217, 1231, 1242, 1268, 1279, 1294, 1309, 1313, 1329, 1338, 1350, 1363, 1372, 1375, 1378, 1382, 1384, 1388, 1391, 1400, 1405, 1419, 1480, 1483, 1490, 1492, 1495, 1497, 1506, 1506, 1511, 1518, 1524, 2956, 2958, 3000, 3011, 3016, 3016, 3022, 3025, 3028, 3030, 3043, 3046, 3061, 3066, 3069, 3070, 3075, 3076, 3083, 3088, 3099, 3111, 3525
Zero-point energy: 218.1 kcal/mol
Entropy at 298.15 K (vibrations below 60 cm^-1 counted as 60): 430.8 J/(mol K)
Rotational constants (GHz): 0.960, 0.710, 0.504

C1CC[C@]23CCCN[C@@H]2CCC[C@H]3C1, C13H23N

Vibrational wavenumbers, cm⁻¹: 121, 130, 166, 207, 230, 231, 309, 325, 336, 362, 374, 426, 450, 465, 486, 489, 554, 576, 582, 601, 703, 777, 807, 820, 841, 852, 864, 878, 892, 907, 939, 952, 965, 991, 1002, 1018, 1040, 1054, 1084, 1096, 1104, 1114, 1116, 1134, 1161, 1172, 1185, 1193, 1199, 1205, 1230, 1249, 1276, 1282, 1289, 1301, 1307, 1317, 1345, 1354, 1359, 1361, 1366, 1372, 1375, 1379, 1385, 1395, 1421, 1434, 1444, 1477, 1484, 1489, 1490, 1494, 1505, 1508, 1511, 1516, 1518, 1525, 2878, 2930, 2964, 3015, 3021, 3026, 3030, 3032, 3034, 3036, 3045, 3045, 3064, 3066, 3072, 3076, 3078, 3079, 3088, 3094, 3102, 3116, 3510
Zero-point energy: 218.2 kcal/mol
Entropy at 298.15 K (vibrations below 60 cm^-1 counted as 60): 430.8 J/(mol K)
Rotational constants (GHz): 0.900, 0.738, 0.514

C1CC[C@]23CCCN[C@@H]2CCC[C@@H]3C1, C13H23N

Vibrational wavenumbers, cm⁻¹: 122, 136, 181, 198, 210, 286, 309, 325, 341, 361, 386, 421, 428, 439, 464, 499, 528, 559, 580, 616, 697, 796, 809, 825, 836, 862, 874, 891, 895, 908, 915, 954, 979, 992, 1002, 1012, 1036, 1058, 1070, 1075, 1094, 1101, 1117, 1132, 1163, 1170, 1184, 1191, 1208, 1214, 1232, 1240, 1270, 1286, 1299, 1303, 1315, 1329, 1348, 1354, 1356, 1371, 1375, 1378, 1383, 1387, 1390, 1397, 1398, 1411, 1421, 1479, 1486, 1487, 1494, 1496, 1497, 1503, 1507, 1510, 1513, 1522, 2865, 2926, 2985, 3008, 3018, 3025, 3026, 3027, 3029, 3034, 3042, 3047, 3063, 3069, 3070, 3073, 3077, 3078, 3085, 3088, 3095, 3108, 3518
Zero-point energy: 218.1 kcal/mol
Entropy at 298.15 K (vibrations below 60 cm^-1 counted as 60): 429.8 J/(mol K)
Rotational constants (GHz): 0.962, 0.710, 0.506

OCCNC(=S)NC1CC1, C6H12N2OS

Vibrational wavenumbers, cm⁻¹: 38, 56, 80, 86, 143, 163, 236, 248, 322, 328, 388, 463, 492, 517, 524, 604, 658, 760, 782, 844, 855, 892, 932, 982, 1022, 1060, 1086, 1089, 1106, 1138, 1148, 1193, 1206, 1220, 1247, 1263, 1288, 1340, 1372, 1406, 1418, 1451, 1466, 1469, 1511, 1523, 1532, 1582, 3023, 3066, 3084, 3123, 3137, 3151, 3159, 3244, 3256, 3625, 3632, 3865
Zero-point energy: 117.1 kcal/mol
Entropy at 298.15 K (vibrations below 60 cm^-1 counted as 60): 444.8 J/(mol K)
Rotational constants (GHz): 1.422, 0.742, 0.539

C#CCC(=N)CC(=O)OC, C7H9NO2

Vibrational wavenumbers, cm⁻¹: 14, 39, 88, 133, 154, 161, 177, 280, 327, 344, 390, 445, 500, 557, 628, 643, 663, 717, 809, 894, 942, 959, 981, 1003, 1039, 1129, 1186, 1209, 1220, 1226, 1241, 1325, 1364, 1409, 1454, 1467, 1480, 1498, 1508, 1708, 1791, 2176, 3053, 3066, 3068, 3103, 3133, 3151, 3183, 3445, 3463
Zero-point energy: 94.3 kcal/mol
Entropy at 298.15 K (vibrations below 60 cm^-1 counted as 60): 432.8 J/(mol K)
Rotational constants (GHz): 1.996, 0.830, 0.689